Geometry (calculated, gas phase, Å, at the energy minimum):

**CSC/N=C/CC#N, C5H8N2S**

16
CSC/N=C/CC#N
C 0.924 1.698 -1.499
S -0.387 2.257 -0.394
C 0.178 1.484 1.139
N 0.009 0.053 1.335
C -0.633 -0.629 0.487
C -0.832 -2.103 0.713
C -0.401 -2.875 -0.453
N -0.056 -3.456 -1.391
H 0.726 2.137 -2.473
H 0.932 0.614 -1.596
H 1.891 2.044 -1.142
H 1.238 1.702 1.264
H -0.353 1.989 1.946
H -1.074 -0.191 -0.412
H -1.889 -2.310 0.884
H -0.271 -2.415 1.592

Rotational constants (GHz): 3.098, 0.831, 0.706

**CO[C@@]1(S(=O)(=O)N[C@@H]2C[C@H](N(C)C)C[C@H]2NN)CS[C@H](Cl)[C@@H]1CO, C13H27ClN4O4S2**

51
CO[C@@]1(S(=O)(=O)N[C@@H]2C[C@H](N(C)C)C[C@H]2NN)CS[C@H](Cl)[C@@H]1CO
C -1.499 -2.797 2.954
O -0.695 -2.273 1.894
C 0.533 -1.649 2.213
S 0.123 0.112 2.524
O 1.337 0.872 2.485
O -0.677 0.096 3.709
N -0.841 0.610 1.341
C -0.425 0.836 -0.041
C -0.394 2.297 -0.462
C -0.260 2.190 -1.982
N -0.713 3.382 -2.686
C -0.506 3.228 -4.118
C 0.007 4.561 -2.230
C -1.089 0.937 -2.356
C -1.384 0.202 -1.043
N -1.184 -1.234 -1.128
N -2.160 -1.800 -2.011
C 1.215 -2.182 3.472
S 1.917 -3.791 3.000
C 1.615 -3.504 1.226
Cl 2.875 -4.278 0.238
C 1.481 -1.983 1.039
C 2.837 -1.264 1.023
O 2.792 -0.019 0.356
H -2.420 -3.122 2.477
H -1.013 -3.659 3.412
H -1.721 -2.038 3.700
H -1.814 0.409 1.515
H 0.566 0.402 -0.184
H -1.344 2.776 -0.208
H 0.414 2.843 0.021
H 0.802 2.000 -2.217
H -0.870 4.115 -4.632
H -1.056 2.367 -4.490
H 0.558 3.093 -4.367
H 1.096 4.460 -2.363
H -0.197 4.749 -1.179
H -0.328 5.426 -2.800
H -2.013 1.237 -2.846
H -0.551 0.272 -3.029
H -2.411 0.444 -0.722
H -1.274 -1.636 -0.199
H -1.771 -2.653 -2.388
H -3.009 -2.041 -1.510
H 2.002 -1.496 3.778
H 0.519 -2.295 4.296
H 0.696 -3.997 0.934
H 0.981 -1.796 0.087
H 3.239 -1.153 2.032
H 3.531 -1.883 0.463
H 2.483 0.625 1.001

Rotational constants (GHz): 0.307, 0.121, 0.112

**CO[C@@]1(S(=O)(=O)N[C@@H]2C[C@H](N(C)C)C[C@H]2NN)CS[C@H](Cl)[C@H]1CO, C13H27ClN4O4S2**

51
CO[C@@]1(S(=O)(=O)N[C@@H]2C[C@H](N(C)C)C[C@H]2NN)CS[C@H](Cl)[C@H]1CO
C 1.832 1.879 -1.398
O 0.680 2.701 -1.263
C -0.269 2.381 -0.283
S -1.042 0.752 -0.622
O -1.061 0.590 -2.042
O -2.246 0.712 0.155
N 0.006 -0.325 -0.005
C -0.347 -1.126 1.175
C 0.896 -1.850 1.675
C 1.084 -2.990 0.669
N 1.679 -2.531 -0.602
C 2.981 -1.905 -0.383
C 1.873 -3.656 -1.512
C -0.369 -3.468 0.473
C -1.295 -2.287 0.834
N -2.082 -2.632 2.012
N -3.161 -1.729 2.265
C 0.268 2.407 1.146
S 0.502 4.163 1.537
C -0.673 4.717 0.269
Cl -1.901 5.831 0.936
C -1.343 3.478 -0.320
C -1.984 3.755 -1.678
O -1.107 4.354 -2.609
H 2.330 1.719 -0.442
H 1.577 0.921 -1.851
H 2.501 2.422 -2.058
H 0.477 -0.884 -0.720
H -0.785 -0.466 1.920
H 1.756 -1.200 1.810
H 0.652 -2.297 2.639
H 1.714 -3.788 1.089
H 2.875 -0.962 0.145
H 3.439 -1.701 -1.348
H 3.658 -2.556 0.189
H 2.314 -3.295 -2.438
H 2.542 -4.413 -1.078
H 0.928 -4.132 -1.754
H -0.557 -3.824 -0.536
H -0.569 -4.296 1.155
H -1.941 -2.006 -0.006
H -2.504 -3.540 1.865
H -2.837 -1.037 2.926
H -3.402 -1.227 1.414
H -0.463 1.957 1.816
H 1.212 1.881 1.252
H -0.151 5.283 -0.494
H -2.130 3.162 0.367
H -2.798 4.462 -1.527
H -2.408 2.829 -2.072
H -0.352 3.764 -2.694

Rotational constants (GHz): 0.337, 0.119, 0.109

**c1ccc(On2ccnn2)cc1, C8H7N3O**

19
c1ccc(On2ccnn2)cc1
C -1.829 2.364 0.354
C -1.803 2.134 -1.019
C -1.103 1.053 -1.536
C -0.434 0.211 -0.660
O 0.240 -0.846 -1.285
N 0.933 -1.626 -0.419
C 2.245 -1.514 -0.125
C 2.437 -2.537 0.767
N 1.256 -3.187 0.958
N 0.332 -2.622 0.226
C -0.444 0.412 0.709
C -1.151 1.504 1.207
H -2.376 3.205 0.753
H -2.328 2.796 -1.691
H -1.071 0.852 -2.596
H 2.869 -0.761 -0.567
H 3.335 -2.845 1.270
H 0.064 -0.265 1.379
H -1.173 1.670 2.275

Rotational constants (GHz): 2.830, 0.573, 0.526